# Enthalpies of homolysis (computed, isolated molecules, 298.15 K, some bonds left out, from a machine-learned potential, ±0.5 kcal/mol)

## COP(=O)(O)OCS

bond: radicals formed, enthalpy of homolysis (kcal/mol)
O-P: CO[P](=O)OCS + hydroxyl radical ([OH]), 124.1
O-H: COP([O])(=O)OCS + hydrogen atom ([H]), 116.3
O-P: methoxy radical (C[O]) + O=[P](O)OCS, 113.4
O-P: CO[P](=O)O + [O]CS, 112.3
C-H: [CH2]OP(=O)(O)OCS + hydrogen atom ([H]), 100.8
C-H: COP(=O)(O)O[CH]S + hydrogen atom ([H]), 98.2
C-O: methyl radical ([CH3]) + [O]P(=O)(O)OCS, 92.8
S-H: COP(=O)(O)OC[S] + hydrogen atom ([H]), 88.2
C-O: COP([O])(=O)O + [CH2]S, 86.5
C-S: [CH2]OP(=O)(O)OC + sulfanyl radical ([SH]), 75.6

## CC(=N)C#N

C-C: C[C]=N + [C]#N, 114.2
N-H: CC(=[N])C#N + hydrogen atom ([H]), 94.2
C-H: [CH2]C(=N)C#N + hydrogen atom ([H]), 92.7
C-C: methyl radical ([CH3]) + N#C[C]=N, 90.7

## C=CCCC(N)CC

C-H: [CH]=CCCC(N)CC + hydrogen atom ([H]), 110.9
C-H: C=[C]CCC(N)CC + hydrogen atom ([H]), 107.7
C-H: [CH2]CC(N)CCC=C + hydrogen atom ([H]), 100.6
N-H: C=CCCC([NH])CC + hydrogen atom ([H]), 100.3
C-C: vinyl radical ([CH]=C) + [CH2]CC(N)CC, 100.0
C-H: C=CC[CH]C(N)CC + hydrogen atom ([H]), 100.0
C-H: C=CCCC(N)[CH]C + hydrogen atom ([H]), 99.3
C-H: C=CCC[C](N)CC + hydrogen atom ([H]), 91.5
C-C: [CH2]C(N)CCC=C + methyl radical ([CH3]), 89.7
C-N: C=CCC[CH]CC + amino radical ([NH2]), 86.0
C-H: C=C[CH]CC(N)CC + hydrogen atom ([H]), 85.6
C-C: [CH2]CC=C + CC[CH]N, 83.1
C-C: C=CCC[CH]N + ethyl radical ([CH2]C), 82.0
C-C: allyl radical ([CH2]C=C) + [CH2]C(N)CC, 75.0

## CC(C)(Cl)CC#N

C-C: [CH2]C(C)(C)Cl + [C]#N, 120.0
C-H: [CH2]C(C)(Cl)CC#N + hydrogen atom ([H]), 102.3
C-H: CC(C)(Cl)[CH]C#N + hydrogen atom ([H]), 94.3
C-C: methyl radical ([CH3]) + C[C](Cl)CC#N, 89.4
C-Cl: C[C](C)CC#N + chlorine atom ([Cl]), 84.7
C-C: C[C](C)Cl + [CH2]C#N, 80.2

## O=P(O)(O)OCC(O)F

O-P: O=[P](O)OCC(O)F + hydroxyl radical ([OH]), 124.8
O-P: O=[P](O)O + [O]CC(O)F, 114.5
C-F: O=P(O)(O)OC[CH]O + fluorine atom ([F]), 113.2
O-H: [O]C(F)COP(=O)(O)O + hydrogen atom ([H]), 107.6
C-O: O=P(O)(O)OC[CH]F + hydroxyl radical ([OH]), 107.1
C-H: O=P(O)(O)O[CH]C(O)F + hydrogen atom ([H]), 98.0
C-H: O=P(O)(O)OC[C](O)F + hydrogen atom ([H]), 97.0
C-O: [O]P(=O)(O)O + [CH2]C(O)F, 95.8
C-C: [CH2]OP(=O)(O)O + O[CH]F, 93.8

## CC(O)C(O)CN

O-H: CC(O)C([O])CN + hydrogen atom ([H]), 108.1
O-H: CC([O])C(O)CN + hydrogen atom ([H]), 107.9
C-H: [CH2]C(O)C(O)CN + hydrogen atom ([H]), 102.8
N-H: CC(O)C(O)C[NH] + hydrogen atom ([H]), 100.8
C-O: CC(O)[CH]CN + hydroxyl radical ([OH]), 99.1
C-O: C[CH]C(O)CN + hydroxyl radical ([OH]), 98.6
C-H: CC(O)[C](O)CN + hydrogen atom ([H]), 94.9
C-H: C[C](O)C(O)CN + hydrogen atom ([H]), 93.2
C-H: CC(O)C(O)[CH]N + hydrogen atom ([H]), 92.8
C-N: [CH2]C(O)C(C)O + amino radical ([NH2]), 89.5
C-C: methyl radical ([CH3]) + NCC(O)[CH]O, 87.6
C-C: C[CH]O + NC[CH]O, 84.7
C-C: CC(O)[CH]O + [CH2]N, 83.8

## C=CCC(N)CC#N

C-C: [CH2]C(N)CC=C + [C]#N, 123.4
C-H: [CH]=CCC(N)CC#N + hydrogen atom ([H]), 111.5
C-H: C=[C]CC(N)CC#N + hydrogen atom ([H]), 108.1
C-C: vinyl radical ([CH]=C) + [CH2]C(N)CC#N, 101.9
N-H: C=CCC([NH])CC#N + hydrogen atom ([H]), 101.3
C-H: C=CCC(N)[CH]C#N + hydrogen atom ([H]), 94.0
C-H: C=CC[C](N)CC#N + hydrogen atom ([H]), 91.6
C-N: C=CC[CH]CC#N + amino radical ([NH2]), 88.5
C-H: C=C[CH]C(N)CC#N + hydrogen atom ([H]), 88.3
C-C: C=CC[CH]N + [CH2]C#N, 77.4
C-C: allyl radical ([CH2]C=C) + N#CC[CH]N, 69.6